# Bond strengths, computed (isolated molecules, 298.15 K, some bonds left out, machine-learned potential, ±0.5 kcal/mol)

## O=CCCCCCF

bond,radicals formed,bond dissociation enthalpy (kcal/mol)
C-F,[CH2]CCCCC=O + fluorine atom ([F]),113.3
C-H,O=CCCC[CH]CF + hydrogen atom ([H]),100.1
C-H,O=CCC[CH]CCF + hydrogen atom ([H]),99.6
C-H,O=CCCCC[CH]F + hydrogen atom ([H]),99.6
C-H,O=CC[CH]CCCF + hydrogen atom ([H]),99.1
C-C,[CH2]CCCC=O + [CH2]F,92.1
C-H,O=C[CH]CCCCF + hydrogen atom ([H]),90.6
C-C,[CH2]CCC=O + [CH2]CF,90.2
C-H,O=[C]CCCCCF + hydrogen atom ([H]),89.2
C-C,[CH2]CC=O + [CH2]CCF,89.1
C-C,formyl radical ([CH]=O) + [CH2]CCCCF,83.8
C-C,[CH2]C=O + [CH2]CCCF,82.7

## C#CCOC(=O)C(O)F

bond,radicals formed,bond dissociation enthalpy (kcal/mol)
C-H,[C]#CCOC(=O)C(O)F + hydrogen atom ([H]),134.0
C-C,[C]#C + [CH2]OC(=O)C(O)F,121.4
O-H,C#CCOC(=O)C([O])F + hydrogen atom ([H]),108.9
C-F,C#CCOC(=O)[CH]O + fluorine atom ([F]),102.0
C-O,C#CC[O] + O=[C]C(O)F,101.5
C-O,C#CCOC(=O)[CH]F + hydroxyl radical ([OH]),97.5
C-H,C#CCOC(=O)[C](O)F + hydrogen atom ([H]),92.7
C-C,C#CCO[C]=O + O[CH]F,90.4
C-H,C#C[CH]OC(=O)C(O)F + hydrogen atom ([H]),88.4